# Interaction energies of FC(F)[P@@H]CS and formaldehyde, C=O, P···O, calculated (isolated molecules, molecules kept rigid in the shapes that they have in contact, zero with the same shapes far apart, ±0.4 kJ/mol)

distance (Å)	interaction energy (kJ/mol)
3.28	-8
3.48	-15
3.68	-16
3.88	-16
4.08	-14
4.38	-11
4.68	-8
5.18	-5
5.68	-4
6.68	-2
7.68	-1
9.68	0